Geometry (calculated, isolated molecules, Å, at the energy minimum)

22
C8H11NO2
H 2.2850 -0.0210 1.4438
C 1.6556 -0.1948 -1.1149
O 1.5162 2.4818 0.9002
C 0.7787 -0.2382 -0.0414
C 1.1981 -0.4728 -2.4011
H -1.9398 -1.0995 -1.8939
H 1.1558 1.7504 2.7349
H -2.8101 -1.9641 0.0434
H 2.6961 0.0498 -0.9481
H 1.8758 -0.4415 -3.2439
C 0.8423 1.5382 1.7150
C -0.9226 -0.8359 -1.6434
H -3.2630 -0.9293 1.4159
C -2.7506 -0.9581 0.4607
H -0.2405 1.6709 1.6552
N -0.0642 -0.7894 -2.6699
H -3.2180 -0.2512 -0.2259
H 1.2405 2.3386 -0.0085
C 1.2055 0.0995 1.3556
C -0.5540 -0.5655 -0.3286
O -1.4067 -0.5970 0.7297
H 0.7202 -0.5709 2.0652

Structure: COc1cnccc1CCO